**Computed acidities (gas phase, 298.15 K, from a machine-learned potential, ±0.02 eV)**

CC(=S)S(C)=O

ion formed: atom; deprotonation enthalpy (eV)
- [CH2-]S(=O)C(C)=S: C; 15.750

COC(=O)CNC(=O)CC(N)=O

- COC(=O)C[N-]C(=O)CC(N)=O: N; 14.911
- COC(=O)CNC(=O)[CH-]C(N)=O: C; 15.037
- COC(=O)CNC(=O)CC([NH-])=O: N; 15.047
- COC(=O)[CH-]NC(=O)CC(N)=O: C; 15.279

C=C(O)CN(C)C

- C=C([O-])CN(C)C: O; 15.510

CC(=O)c1nc(N)c[nH]1

- CC(=O)c1nc(N)c[n-]1: N; 14.874
- [CH2-]C(=O)c1nc(N)c[nH]1: C; 15.597

C#CC1CCCC(C(=O)OC)O1

- [C-]#CC1CCCC(C(=O)OC)O1: C; 15.967
- C#CC1CCC[C-](C(=O)OC)O1: C; 15.992

C=CC(C#N)OCC=COC(C)=O

- C=CC(C#N)OCC=COC([CH2-])=O: C; 15.343
- C=C[C-](C#N)OCC=COC(C)=O: C; 15.346